Bond dissociation enthalpy by substituent (computed, gas phase, 298.15 K, ±0.5 kcal/mol)

substituent: molecule, product, bond dissociation enthalpy (kcal/mol)
ethyl: CCc1nc2ccc(CO)cc2[nH]1, CCc1nc2ccc(CO)[c]c2[nH]1 + [H], 113.9
methoxy: COc1nc2ccc(CO)cc2[nH]1, COc1nc2ccc(CO)[c]c2[nH]1 + [H], 114.1
chloro: OCc1ccc2nc(Cl)[nH]c2c1, OCc1[c]c2[nH]c(Cl)nc2cc1 + [H], 114.8
tert-butyl: CC(C)(C)c1nc2ccc(CO)cc2[nH]1, CC(C)(C)c1nc2ccc(CO)[c]c2[nH]1 + [H], 113.9
isopropyl: CC(C)c1nc2ccc(CO)cc2[nH]1, CC(C)c1nc2ccc(CO)[c]c2[nH]1 + [H], 113.8
methylsulfonyl: CS(=O)(=O)c1nc2ccc(CO)cc2[nH]1, CS(=O)(=O)c1nc2ccc(CO)[c]c2[nH]1 + [H], 115.1
hydroxy: OCc1ccc2nc(O)[nH]c2c1, OCc1[c]c2[nH]c(O)nc2cc1 + [H], 114.3
dimethylamino: CN(C)c1nc2ccc(CO)cc2[nH]1, CN(C)c1nc2ccc(CO)[c]c2[nH]1 + [H], 113.8

bromo: OCCC(O)CBr, OCC[C](O)CBr + [H], 87.6
dimethylamino: CN(C)CC(O)CCO, CN(C)C[C](O)CCO + [H], 92.1
cyclobutyl: OCCC(O)CC1CCC1, OCC[C](O)CC1CCC1 + [H], 92.4
H: CC(O)CCO, C[C](O)CCO + [H], 92.8
acetoxy: CC(=O)OCC(O)CCO, CC(=O)OC[C](O)CCO + [H], 91.7
amino: NCC(O)CCO, NC[C](O)CCO + [H], 95.7
methoxycarbonyl: COC(=O)CC(O)CCO, COC(=O)C[C](O)CCO + [H], 94.3

acetamido: CC(=O)Nc1cccc(CN)n1, CC(=O)Nc1[c]ccc(CN)n1 + [H], 114.5
dimethylamino: CN(C)c1cccc(CN)n1, CN(C)c1[c]ccc(CN)n1 + [H], 111.5
cyano: N#Cc1cccc(CN)n1, N#Cc1[c]ccc(CN)n1 + [H], 114.8
trifluoromethyl: NCc1cccc(C(F)(F)F)n1, NCc1cc[c]c(C(F)(F)F)n1 + [H], 114.7
acetoxy: CC(=O)Oc1cccc(CN)n1, CC(=O)Oc1[c]ccc(CN)n1 + [H], 114.3
formyl: NCc1cccc(C=O)n1, NCc1cc[c]c(C=O)n1 + [H], 115.3
aminomethyl: NCc1cccc(CN)n1, NCc1[c]ccc(CN)n1 + [H], 113.2
amino: NCc1cccc(N)n1, NCc1cc[c]c(N)n1 + [H], 113.3